Computed effects of one substituent (gas phase, 298.15 K, machine-learned potential, ±0.5 kcal/mol)

Bond dissociation enthalpy

| substituent | molecule | product | bond dissociation enthalpy (kcal/mol) |
| --- | --- | --- | --- |
| carboxy | CC(C)(C)CNS(=O)(=O)c1cccc(C(=O)O)c1 | CC(C)(C)CN[S](=O)=O + O=C(O)c1c[c]ccc1 | 84.7 |
| acetyl | CC(=O)c1cccc(S(=O)(=O)NCC(C)(C)C)c1 | CC(=O)c1c[c]ccc1 + CC(C)(C)CN[S](=O)=O | 84.9 |
| H | CC(C)(C)CNS(=O)(=O)c1ccccc1 | CC(C)(C)CN[S](=O)=O + [c]1ccccc1 | 85.0 |
| ethyl | CCc1cccc(S(=O)(=O)NCC(C)(C)C)c1 | CCc1c[c]ccc1 + CC(C)(C)CN[S](=O)=O | 85.5 |
| cyclopropyl | CC(C)(C)CNS(=O)(=O)c1cccc(C2CC2)c1 | CC(C)(C)CN[S](=O)=O + [c]1cccc(C2CC2)c1 | 85.5 |
| aminomethyl | CC(C)(C)CNS(=O)(=O)c1cccc(CN)c1 | CC(C)(C)CN[S](=O)=O + NCc1c[c]ccc1 | 85.5 |
| isopropyl | CC(C)c1cccc(S(=O)(=O)NCC(C)(C)C)c1 | CC(C)c1c[c]ccc1 + CC(C)(C)CN[S](=O)=O | 85.6 |
| dimethylamino | CN(C)c1cccc(S(=O)(=O)NCC(C)(C)C)c1 | CN(C)c1c[c]ccc1 + CC(C)(C)CN[S](=O)=O | 86.0 |

| substituent | molecule | product | bond dissociation enthalpy (kcal/mol) |
| --- | --- | --- | --- |
| aminomethyl | C=CC(O)OC(=O)CCN | [CH]=C + NCCC(=O)O[CH]O | 99.9 |
| H | C=CC(O)OC(C)=O | [CH]=C + CC(=O)O[CH]O | 100.0 |
| cyanomethyl | C=CC(O)OC(=O)CCC#N | [CH]=C + N#CCCC(=O)O[CH]O | 100.3 |
| acetamido | C=CC(O)OC(=O)CNC(C)=O | [CH]=C + CC(=O)NCC(=O)O[CH]O | 100.5 |
| formyl | C=CC(O)OC(=O)CC=O | [CH]=C + O=CCC(=O)O[CH]O | 100.6 |
| 4-nitrophenyl | C=CC(O)OC(=O)Cc1ccc([N+](=O)[O-])cc1 | [CH]=C + O=C(Cc1ccc([N+](=O)[O-])cc1)O[CH]O | 100.7 |

Proton affinity

| substituent | molecule | product | proton affinity (kcal/mol) |
| --- | --- | --- | --- |
| fluoro | O=NOCC(=O)NCF | O=NOCC(=[OH+])NCF | 201.8 |
| chloro | O=NOCC(=O)NCCl | O=NOCC(=[OH+])NCCl | 202.4 |
| H | CNC(=O)CON=O | CNC(=[OH+])CON=O | 210.0 |
| carbamoyl | NC(=O)CNC(=O)CON=O | NC(=O)CNC(=[OH+])CON=O | 210.0 |
| methyl | CCNC(=O)CON=O | CCNC(=[OH+])CON=O | 210.5 |
| methoxy | COCNC(=O)CON=O | COCNC(=[OH+])CON=O | 211.5 |
| benzyl | O=NOCC(=O)NCCc1ccccc1 | O=NOCC(=[OH+])NCCc1ccccc1 | 215.3 |
| acetamido | CC(=O)NCNC(=O)CON=O | CC(=O)NCNC(=[OH+])CON=O | 221.9 |